## Calculated enthalpies of isomers (isolated molecules, 298.15 K)

### C5H3ClN4O2 (±0.5 kcal/mol)

isomer,relative enthalpy (kcal/mol)
N#Cn1cc(C[N+](=O)[O-])c(Cl)n1,22.1
C#C[C@@H](Cl)OC(=O)c1nn[nH]n1,0.0
C#C[C@@](N)(Cl)C(=O)c1nnno1,25.0

### C5H7NO2S (±0.4 kcal/mol)

isomer,relative enthalpy (kcal/mol)
COc1coc(SC)n1,8.9
COc1nc(SC)co1,4.5
CSc1nc(CO)co1,0.0
CSc1coc(CO)n1,0.5
COc1csc(CO)n1,0.6

### C6H11F3O4 (±0.6 kcal/mol)

isomer,relative enthalpy (kcal/mol)
OCCC[C@@H](O)[C@H](O)OC(F)(F)F,0.0
OCC[C@@H](O)[C@@H](O)COC(F)(F)F,3.4

### C10H12O4 (±0.2 kcal/mol)

isomer,relative enthalpy (kcal/mol)
O=C(O)[C@@H](O)[C@@H](O)Cc1ccccc1,0.0
O=C(O)[C@@H](O)[C@H](O)Cc1ccccc1,0.0